Distorted molecules, computed positions (Å) and forces (eV/Å, ±0.009). Atoms in the order of the SMILES, hydrogens last

## CCc1ccc(F)[nH]1

Energy above the relaxed shape: 8.234 eV

atom x y z Fx Fy Fz
C1 -1.900 1.048 -0.456 -3.333 -2.492 -0.633
C2 -0.540 0.866 -0.988 3.172 -0.020 -1.866
C3 0.528 0.223 -0.084 -31.445 -11.406 -16.401
C4 1.433 0.488 0.409 30.828 10.681 17.499
C5 2.017 -0.590 1.207 1.154 -4.583 1.503
C6 1.155 -1.723 0.922 5.577 -2.846 4.413
F7 1.052 -3.138 1.310 1.054 3.556 -0.503
N8 0.212 -1.333 0.257 -10.369 4.322 -8.935
H9 -2.471 -0.095 -0.402 1.521 3.247 0.184
H10 -2.585 1.648 -1.122 0.906 -0.660 0.420
H11 -1.945 1.530 0.505 0.112 -0.176 0.495
H12 -0.511 0.454 -2.047 -0.433 -0.585 1.378
H13 -0.005 1.769 -1.317 -0.537 0.711 0.769
H14 1.937 1.570 0.517 -1.239 -2.535 -0.579
H15 2.884 -0.865 1.912 -1.282 1.605 -1.357
H16 -0.717 -1.790 -0.540 4.313 1.184 3.615

## FC(F)COCOCCCl

Energy above the relaxed shape: 0.497 eV

atom x y z Fx Fy Fz
F1 -3.147 -0.117 1.140 -1.443 0.256 0.318
C2 -2.001 -0.295 0.509 2.078 0.107 -0.084
F3 -2.214 -0.860 -0.704 -0.263 -0.303 0.129
C4 -1.165 -1.183 1.401 2.259 0.040 -1.500
O5 0.092 -1.628 0.798 -0.147 0.785 0.009
C6 1.169 -0.721 0.957 -0.892 -0.033 1.005
O7 0.970 0.485 0.298 0.037 0.302 -0.240
C8 1.089 0.373 -1.098 0.859 -2.312 -1.248
C9 1.083 1.738 -1.728 0.939 -0.194 1.806
Cl10 -0.480 2.491 -1.543 -0.631 0.542 0.148
H11 -1.492 0.637 0.328 -0.200 0.553 -0.073
H12 -1.651 -2.086 1.498 -1.408 -1.833 0.523
H13 -0.963 -0.748 2.361 -0.094 0.491 0.415
H14 1.217 -0.445 2.035 0.348 -0.200 -0.656
H15 2.080 -1.207 0.582 -0.308 -0.126 0.216
H16 0.278 -0.302 -1.545 0.887 0.995 0.673
H17 2.106 -0.180 -1.360 -1.698 1.158 0.448
H18 1.257 1.647 -2.756 0.407 -0.053 -1.430
H19 1.876 2.343 -1.234 -0.729 -0.175 -0.461

## C=CO[C@H](/C=C\P(C)C)CF

Energy above the relaxed shape: 5.450 eV

atom x y z Fx Fy Fz
C1 -0.865 -2.384 1.622 4.474 8.643 -0.997
C2 0.141 -1.902 2.558 -12.844 -19.941 -1.487
O3 0.753 -0.967 2.585 10.283 14.657 0.401
C4 0.630 -0.020 1.552 0.563 3.553 -0.239
C5 1.256 -0.331 0.239 -4.681 1.225 -0.938
C6 0.574 -0.023 -0.940 5.806 -2.711 2.910
P7 -0.930 0.589 -1.282 -4.158 2.307 1.008
C8 -1.457 -0.470 -2.623 -6.127 2.447 3.899
C9 -0.548 2.182 -2.132 4.414 -1.077 -1.809
C10 1.300 1.297 2.049 0.421 -2.035 -0.486
F11 2.667 1.200 2.154 0.666 -0.328 -0.540
H12 -1.436 -3.178 1.756 -2.180 -3.424 0.682
H13 -1.135 -1.502 0.754 0.327 -3.052 2.316
H14 0.350 -2.779 3.322 -0.012 2.119 -0.906
H15 -0.405 0.271 1.389 -0.375 -0.298 0.227
H16 2.193 -0.713 0.364 2.453 -1.208 -0.654
H17 1.159 -0.438 -1.715 0.647 0.033 -1.562
H18 -2.425 -0.049 -3.049 1.176 -0.554 0.525
H19 -0.835 -0.600 -3.311 5.450 -0.723 -5.982
H20 -1.666 -1.410 -2.224 -0.603 -1.554 0.840
H21 0.127 2.893 -1.446 -2.062 -1.288 -1.650
H22 -1.403 2.539 -2.699 -0.020 0.599 0.598
H23 0.254 1.804 -3.078 -1.957 1.288 2.481
H24 1.015 1.497 3.009 -1.281 0.447 2.590
H25 1.063 2.126 1.452 -0.381 0.876 -1.227

## O=C(COC(F)(F)F)/N=C\c1ccco1

Energy above the relaxed shape: 9.376 eV

atom x y z Fx Fy Fz
O1 0.489 2.984 -0.683 -4.873 -4.973 -0.166
C2 -0.420 2.017 -0.598 3.808 3.470 2.867
C3 -0.736 1.002 -1.628 1.384 4.217 -6.528
O4 -1.425 -0.006 -1.161 -2.589 -7.439 1.918
C5 -1.529 -1.119 -1.919 -1.480 -3.091 -2.496
F6 -2.180 -2.327 -1.334 0.905 4.801 -1.028
F7 -0.395 -1.739 -2.349 -0.963 2.133 0.485
F8 -2.298 -0.789 -3.265 2.063 -0.907 4.164
N9 -1.156 1.806 0.643 1.177 2.328 -3.610
C10 -0.661 1.128 1.584 3.964 -1.450 -6.152
C11 0.332 0.152 1.681 5.112 -3.085 0.230
C12 0.848 -0.904 2.736 7.052 0.098 -19.696
C13 1.974 -1.393 1.963 1.911 -2.856 0.892
C14 2.153 -0.738 0.564 4.308 -9.682 8.697
O15 1.357 0.098 0.590 -10.270 9.659 -1.968
H16 0.208 0.685 -2.251 -1.625 0.760 1.327
H17 -1.536 1.461 -2.401 2.291 -0.050 1.139
H18 -1.143 1.228 2.356 -5.104 0.537 8.470
H19 0.468 -0.628 3.459 -5.997 2.843 13.810
H20 2.680 -2.290 2.339 -1.756 2.274 -0.917
H21 2.880 -1.082 -0.105 0.682 0.414 -1.438